## Conformers (calculated, gas phase, atoms numbered as in the SMILES, hydrogens last, ±0.4 kJ/mol)

### C=C[C@H]1COCCC[C@@H]1[C@H](O)n1ncnn1

conformer: shape | energy above the lowest (kJ/mol)
1: C1-C2-C3-C4 125°; C8-C9-C10-O11 63°; C9-C10-O11-H31 -68°; C9-C10-N12-N13 80° | 0.0
2: C1-C2-C3-C4 118°; C8-C9-C10-O11 65°; C9-C10-O11-H31 -75°; C9-C10-N12-N13 -89° | 4.1
3: C1-C2-C3-C4 106°; C8-C9-C10-O11 -63°; C9-C10-O11-H31 -101°; C9-C10-N12-N13 106°; hydrogen bond O11-H···N13 2.08 Å | 5.4
4: C1-C2-C3-C4 -96°; C8-C9-C10-O11 -162°; C9-C10-O11-H31 -37°; C9-C10-N12-N13 -131° | 7.0
5: C1-C2-C3-C4 -123°; C8-C9-C10-O11 71°; C9-C10-O11-H31 -165°; C9-C10-N12-N13 -40° | 10.2

### C=C/C=C(/C(=O)COC)c1ccccc1

1: C1-C2-C3-C4 177°; C3-C4-C5-O6 -165°; C4-C5-C7-O8 47°; C5-C7-O8-C9 65°; C3-C4-C10-C11 -57° | 0.0
2: C1-C2-C3-C4 -179°; C3-C4-C5-O6 9°; C4-C5-C7-O8 175°; C5-C7-O8-C9 76°; C3-C4-C10-C11 72° | 1.0
3: C1-C2-C3-C4 -180°; C3-C4-C5-O6 3°; C4-C5-C7-O8 178°; C5-C7-O8-C9 76°; C3-C4-C10-C11 -91° | 1.0
4: C1-C2-C3-C4 178°; C3-C4-C5-O6 -22°; C4-C5-C7-O8 -48°; C5-C7-O8-C9 150°; C3-C4-C10-C11 -62° | 1.8
5: C1-C2-C3-C4 -180°; C3-C4-C5-O6 -15°; C4-C5-C7-O8 -66°; C5-C7-O8-C9 -70°; C3-C4-C10-C11 90° | 4.6

### C#CCCSCOc1ccccc1

1: C2-C3-C4-S5 177°; C3-C4-S5-C6 83°; C4-S5-C6-O7 -64°; S5-C6-O7-C8 -72°; C6-O7-C8-C9 -5° | 0.0
2: C2-C3-C4-S5 178°; C3-C4-S5-C6 77°; C4-S5-C6-O7 61°; S5-C6-O7-C8 74°; C6-O7-C8-C9 3° | 2.4
3: C2-C3-C4-S5 -65°; C3-C4-S5-C6 -88°; C4-S5-C6-O7 61°; S5-C6-O7-C8 71°; C6-O7-C8-C9 -176° | 3.6
4: C2-C3-C4-S5 179°; C3-C4-S5-C6 177°; C4-S5-C6-O7 -66°; S5-C6-O7-C8 -75°; C6-O7-C8-C9 -2° | 4.2
5: C2-C3-C4-S5 -176°; C3-C4-S5-C6 -79°; C4-S5-C6-O7 73°; S5-C6-O7-C8 -178°; C6-O7-C8-C9 174° | 5.1

### CS(=O)(=O)N1CCN(C(N)=O)CC1

1: C1-S2-N5-C6 69°; C7-N8-C9-N10 -173°; N8-C9-N10-H21 -35° | 0.0
2: C1-S2-N5-C6 71°; C7-N8-C9-N10 -26°; N8-C9-N10-H21 -34° | 3.2
3: C1-S2-N5-C6 130°; C7-N8-C9-N10 30°; N8-C9-N10-H21 34° | 5.5
4: C1-S2-N5-C6 92°; C7-N8-C9-N10 172°; N8-C9-N10-H21 -39° | 8.2
5: C1-S2-N5-C6 144°; C7-N8-C9-N10 27°; N8-C9-N10-H21 34° | 8.4

### O=C(CC(=O)c1ccccc1)Oc1ccccc1

1: O1-C2-C3-C4 -135°; C2-C3-C4-O5 -126°; C3-C4-C6-C7 -166°; O1-C2-O12-C13 6°; C2-O12-C13-C14 -89° | 0.0
2: O1-C2-C3-C4 -132°; C2-C3-C4-O5 -125°; C3-C4-C6-C7 -168°; O1-C2-O12-C13 5°; C2-O12-C13-C14 -116° | 0.2
3: O1-C2-C3-C4 -138°; C2-C3-C4-O5 -122°; C3-C4-C6-C7 -172°; O1-C2-O12-C13 4°; C2-O12-C13-C14 115° | 0.2
4: O1-C2-C3-C4 -96°; C2-C3-C4-O5 1°; C3-C4-C6-C7 0°; O1-C2-O12-C13 11°; C2-O12-C13-C14 -118° | 0.8

### CS(=O)(=O)[C@H]1C[C@H]2CC[C@]2(C(=O)Nc2cccnc2)CS1

1: C1-S2-C5-C6 177°; C9-C10-C11-O12 -1°; C10-C11-N13-C14 180°; C11-N13-C14-C15 -10°; S2 on C5 equatorial; C8 on C7 equatorial; C9 on C10 equatorial; C11 on C10 axial | 0.0
2: C1-S2-C5-C6 176°; C9-C10-C11-O12 0°; C10-C11-N13-C14 -178°; C11-N13-C14-C15 160°; S2 on C5 equatorial; C8 on C7 equatorial; C9 on C10 equatorial; C11 on C10 axial | 1.6
3: C1-S2-C5-C6 -66°; C9-C10-C11-O12 14°; C10-C11-N13-C14 -179°; C11-N13-C14-C15 5°; S2 on C5 equatorial; C8 on C7 equatorial; C9 on C10 equatorial; C11 on C10 axial | 2.5
4: C1-S2-C5-C6 -62°; C9-C10-C11-O12 93°; C10-C11-N13-C14 178°; C11-N13-C14-C15 7°; S2 on C5 equatorial; C8 on C7 equatorial; C9 on C10 equatorial; C11 on C10 axial | 4.1
5: C1-S2-C5-C6 62°; C9-C10-C11-O12 5°; C10-C11-N13-C14 -179°; C11-N13-C14-C15 -16° | 7.5